**Reaction enthalpies from bond strengths, calculated (gas phase, 298.15 K, bond dissociation enthalpies in kcal/mol, from a machine-learned potential, ±0.5 kcal/mol)**

O=C(O)CC(O)CBr + [H][H] -> CC(O)CBr + O=CO: ΔH -2.9 kcal/mol
  broken: C-C in O=C(O)CC(O)CBr 94.1, H-H in [H][H] 104.1
  formed: C-H in CC(O)CBr 102.7, C-H in O=CO 98.4